# Geometry of COC(=O)n1nncc1/N=N/c1ccc2ncncc2c1C#N, C13H8N8O2, calculated (gas phase, Å, at the energy minimum)

Rotational constants (GHz): 0.613, 0.120, 0.101

31
COC(=O)n1nncc1/N=N/c1ccc2ncncc2c1C#N
H 0.645 -5.844 -1.647
H -0.953 -0.260 -1.239
N -3.166 3.694 -1.240
N 0.715 2.977 3.114
C -1.131 0.707 -0.792
N 0.812 -0.823 0.288
N 0.561 0.202 0.973
C -1.532 3.190 0.456
N 3.426 -2.560 2.031
C 0.151 2.623 2.167
C 1.765 -1.631 0.896
N 3.092 -3.412 1.112
H 2.755 -0.605 2.585
H -4.040 5.531 -1.052
H -2.619 1.340 -2.194
C -2.257 2.842 -0.700
N 2.080 -2.865 0.394
O 0.336 -3.296 -1.042
H 1.356 -4.838 -2.926
C -2.042 1.580 -1.313
C -0.591 2.270 0.993
C -0.392 1.053 0.370
H -1.279 4.788 1.904
O 2.183 -4.590 -1.036
C -1.802 4.461 1.013
H 2.293 -6.198 -2.241
C 2.643 -1.453 1.936
C -3.320 4.844 -0.627
C 1.422 -3.592 -0.637
N -2.680 5.283 0.488
C 1.567 -5.421 -2.035